Electron affinities of radicals, calculated (gas phase, 298.15 K, from a machine-learned potential, ±2 kJ/mol):

| radical | anion | electron affinity (kJ/mol) |
| --- | --- | --- |
| CP(C)(=O)c1cccc(CC[O])c1 | CP(C)(=O)c1cccc(CC[O-])c1 | 239 |